**Vibrations (calculated, gas phase, harmonic)**

O=CN(CF)C[N+](=O)[O-], C3H5FN2O3

Frequencies (harmonic, cm-1): 45, 53, 80, 107, 230, 304, 327, 371, 464, 542, 572, 710, 727, 903, 960, 1020, 1036, 1050, 1074, 1238, 1281, 1350, 1361, 1402, 1428, 1440, 1452, 1466, 1531, 1635, 1787, 3023, 3092, 3119, 3156, 3193
Zero-point energy: 260 kJ/mol
Entropy at 298.15 K (vibrations below 60 cm^-1 counted as 60): 396.8 J/(mol K)
Rotational constants (GHz): 2.090, 1.247, 0.936

O=CN(CO)CBr, C3H6BrNO2

Frequencies (harmonic, cm-1): 61, 98, 118, 218, 283, 352, 381, 448, 514, 613, 693, 896, 949, 1014, 1032, 1086, 1158, 1218, 1276, 1330, 1388, 1432, 1435, 1453, 1473, 1519, 1776, 3022, 3053, 3129, 3130, 3217, 3783
Zero-point energy: 260 kJ/mol
Entropy at 298.15 K (vibrations below 60 cm^-1 counted as 60): 376.9 J/(mol K)
Rotational constants (GHz): 2.313, 1.234, 0.927

O=CN(CO)CF, C3H6FNO2

Frequencies (harmonic, cm-1): 59, 100, 118, 269, 319, 366, 419, 503, 582, 733, 908, 1013, 1024, 1035, 1073, 1103, 1221, 1277, 1343, 1406, 1425, 1426, 1444, 1471, 1507, 1528, 1755, 3012, 3076, 3083, 3145, 3150, 3801
Zero-point energy: 267 kJ/mol
Entropy at 298.15 K (vibrations below 60 cm^-1 counted as 60): 359.0 J/(mol K)
Rotational constants (GHz): 3.873, 1.962, 1.446

O=CN(CO)Cc1ccc([N+](=O)[O-])cc1, C9H10N2O4

Frequencies (harmonic, cm-1): 23, 36, 51, 61, 86, 140, 162, 199, 278, 289, 323, 336, 380, 382, 418, 434, 490, 527, 546, 640, 655, 699, 715, 763, 819, 858, 867, 880, 908, 974, 988, 1009, 1020, 1028, 1037, 1082, 1120, 1132, 1184, 1198, 1228, 1239, 1310, 1338, 1350, 1380, 1386, 1389, 1429, 1444, 1448, 1471, 1490, 1520, 1534, 1586, 1651, 1656, 1750, 2990, 3051, 3077, 3111, 3136, 3183, 3193, 3234, 3235, 3830
Zero-point energy: 505 kJ/mol
Entropy at 298.15 K (vibrations below 60 cm^-1 counted as 60): 494.5 J/(mol K)
Rotational constants (GHz): 1.292, 0.288, 0.252

O=CN(COc1ccccc1)CB(O)O, C9H12BNO4

Frequencies (harmonic, cm-1): 11, 30, 40, 62, 67, 144, 156, 212, 242, 270, 339, 370, 402, 419, 430, 456, 484, 519, 573, 589, 623, 643, 705, 711, 783, 801, 817, 834, 844, 869, 918, 924, 984, 1004, 1017, 1027, 1040, 1043, 1048, 1090, 1094, 1143, 1169, 1172, 1182, 1235, 1286, 1307, 1319, 1320, 1346, 1414, 1424, 1435, 1447, 1466, 1488, 1490, 1511, 1531, 1640, 1646, 1723, 3024, 3027, 3060, 3122, 3136, 3184, 3191, 3199, 3206, 3214, 3612, 3847
Zero-point energy: 563 kJ/mol
Entropy at 298.15 K (vibrations below 60 cm^-1 counted as 60): 497.9 J/(mol K)
Rotational constants (GHz): 1.286, 0.316, 0.300

O=CN(CS)CB(O)O, C3H8BNO3S

Frequencies (harmonic, cm-1): 55, 71, 82, 163, 200, 245, 258, 330, 356, 381, 420, 462, 578, 644, 663, 721, 795, 799, 805, 864, 922, 1024, 1039, 1042, 1130, 1168, 1235, 1289, 1320, 1324, 1408, 1426, 1451, 1463, 1475, 1490, 1717, 2700, 3019, 3047, 3078, 3111, 3140, 3659, 3843
Zero-point energy: 337 kJ/mol
Entropy at 298.15 K (vibrations below 60 cm^-1 counted as 60): 415.4 J/(mol K)
Rotational constants (GHz): 1.494, 1.215, 0.802